Calculated deprotonation enthalpy by substituent (gas phase, 298.15 K, ±0.5 kcal/mol)

| substituent | molecule | product | deprotonation enthalpy (kcal/mol) |
| --- | --- | --- | --- |
| nitro | N#CCCCC[N+](=O)[O-] | N#CCCC[CH-][N+](=O)[O-] | 345.7 |
| formyl | N#CCCCCC=O | N#CCCC[CH-]C=O | 351.9 |
| carboxy | N#CCCCCC(=O)O | N#CCCC[CH-]C(=O)O | 356.4 |
| acetyl | CC(=O)CCCCC#N | CC(=O)[CH-]CCCC#N | 357.5 |
| methylsulfonyl | CS(=O)(=O)CCCCC#N | CS(=O)(=O)[CH-]CCCC#N | 358.1 |
| methoxycarbonyl | COC(=O)CCCCC#N | COC(=O)[CH-]CCCC#N | 360.0 |
| carbamoyl | N#CCCCCC(N)=O | N#CCCC[CH-]C(N)=O | 366.0 |